Bond dissociation enthalpy by substituent, calculated (gas phase, 298.15 K, ±0.02 eV)

substituent: molecule, product, bond dissociation enthalpy (eV)
cyclobutyl: COP(=O)(O)OCC1CCC1, [CH2]OP(=O)(O)OCC1CCC1 + [H], 4.325
isopropenyl: C=C(C)COP(=O)(O)OC, [CH2]OP(=O)(O)OCC(=C)C + [H], 4.329
2-oxopropyl: COP(=O)(O)OCCC(C)=O, [CH2]OP(=O)(O)OCCC(C)=O + [H], 4.336
aminomethyl: COP(=O)(O)OCCN, [CH2]OP(=O)(O)OCCN + [H], 4.338
H: COP(=O)(O)OC, [CH2]OP(=O)(O)OC + [H], 4.339
dimethylamino: COP(=O)(O)OCN(C)C, [CH2]OP(=O)(O)OCN(C)C + [H], 4.342
dihydroxyboryl: COP(=O)(O)OCB(O)O, [CH2]OP(=O)(O)OCB(O)O + [H], 4.344
nitro: COP(=O)(O)OC[N+](=O)[O-], [CH2]OP(=O)(O)OC[N+](=O)[O-] + [H], 4.348
4-aminophenyl: COP(=O)(O)OCc1ccc(N)cc1, [CH2]OP(=O)(O)OCc1ccc(N)cc1 + [H], 4.349
ethynyl: C#CCOP(=O)(O)OC, C#CCOP(=O)(O)O[CH2] + [H], 4.349
4-fluorophenyl: COP(=O)(O)OCc1ccc(F)cc1, [CH2]OP(=O)(O)OCc1ccc(F)cc1 + [H], 4.350
hydroxy: COP(=O)(O)OCO, [CH2]OP(=O)(O)OCO + [H], 4.351
methoxy: COCOP(=O)(O)OC, [CH2]OP(=O)(O)OCOC + [H], 4.354
4-chlorophenyl: COP(=O)(O)OCc1ccc(Cl)cc1, [CH2]OP(=O)(O)OCc1ccc(Cl)cc1 + [H], 4.355
4-cyanophenyl: COP(=O)(O)OCc1ccc(C#N)cc1, [CH2]OP(=O)(O)OCc1ccc(C#N)cc1 + [H], 4.355
carbamoyl: COP(=O)(O)OCC(N)=O, [CH2]OP(=O)(O)OCC(N)=O + [H], 4.358
hydroxymethyl: COP(=O)(O)OCCO, [CH2]OP(=O)(O)OCCO + [H], 4.363
mercapto: COP(=O)(O)OCS, [CH2]OP(=O)(O)OCS + [H], 4.369
carboxy: COP(=O)(O)OCC(=O)O, [CH2]OP(=O)(O)OCC(=O)O + [H], 4.372
methylthio: COP(=O)(O)OCSC, [CH2]OP(=O)(O)OCSC + [H], 4.385

vinyl: C=CCCC(C)C#N, [CH2]C=C + [CH2]C(C)C#N, 3.346
methylthio: CSCCC(C)C#N, [CH2]SC + [CH2]C(C)C#N, 3.632
cyano: CC(C#N)CCC#N, [CH2]C(C)C#N + [CH2]C#N, 3.666
mercapto: CC(C#N)CCS, [CH2]C(C)C#N + [CH2]S, 3.700
formyl: CC(C#N)CCC=O, [CH2]C(C)C#N + [CH2]C=O, 3.703
cyclopropyl: CC(C#N)CCC1CC1, [CH2]C(C)C#N + [CH2]C1CC1, 3.834
carboxy: CC(C#N)CCC(=O)O, [CH2]C(C)C#N + [CH2]C(=O)O, 3.842
methoxycarbonyl: COC(=O)CCC(C)C#N, [CH2]C(=O)OC + [CH2]C(C)C#N, 3.851
methoxy: COCCC(C)C#N, [CH2]OC + [CH2]C(C)C#N, 3.874
chloro: CC(C#N)CCCl, [CH2]C(C)C#N + [CH2]Cl, 3.919
methyl: CCCC(C)C#N, [CH2]C + [CH2]C(C)C#N, 3.932
tert-butyl: CC(C#N)CCC(C)(C)C, [CH2]C(C)C#N + [CH2]C(C)(C)C, 3.947
ethyl: CCCCC(C)C#N, [CH2]CC + [CH2]C(C)C#N, 3.949
nitro: CC(C#N)CC[N+](=O)[O-], [CH2]C(C)C#N + [CH2][N+](=O)[O-], 3.953
acetoxy: CC(=O)OCCC(C)C#N, [CH2]OC(C)=O + [CH2]C(C)C#N, 3.958
H: CCC(C)C#N, [CH3] + [CH2]C(C)C#N, 3.973
hydroxymethyl: CC(C#N)CCCO, [CH2]C(C)C#N + [CH2]CO, 3.980
aminomethyl: CC(C#N)CCCN, [CH2]C(C)C#N + [CH2]CN, 3.986
fluoro: CC(C#N)CCF, [CH2]C(C)C#N + [CH2]F, 4.060
trifluoromethyl: CC(C#N)CCC(F)(F)F, [CH2]C(C)C#N + [CH2]C(F)(F)F, 4.075

bromo: ClC1CN(Br)CCO1, ClC1CN(Br)C[CH]O1 + [H], 4.250
methoxycarbonyl: COC(=O)N1CCOC(Cl)C1, COC(=O)N1C[CH]OC(Cl)C1 + [H], 4.274
amino: NN1CCOC(Cl)C1, NN1C[CH]OC(Cl)C1 + [H], 4.286
methylsulfonyl: CS(=O)(=O)N1CCOC(Cl)C1, CS(=O)(=O)N1C[CH]OC(Cl)C1 + [H], 4.288
hydroxymethyl: OCN1CCOC(Cl)C1, OCN1C[CH]OC(Cl)C1 + [H], 4.289
aminomethyl: NCN1CCOC(Cl)C1, NCN1C[CH]OC(Cl)C1 + [H], 4.289
tert-butyl: CC(C)(C)N1CCOC(Cl)C1, CC(C)(C)N1C[CH]OC(Cl)C1 + [H], 4.289
cyclopropyl: ClC1CN(C2CC2)CCO1, ClC1CN(C2CC2)C[CH]O1 + [H], 4.290
methoxy: CON1CCOC(Cl)C1, CON1C[CH]OC(Cl)C1 + [H], 4.293
chloro: ClC1CN(Cl)CCO1, ClC1CN(Cl)C[CH]O1 + [H], 4.299
vinyl: C=CN1CCOC(Cl)C1, C=CN1C[CH]OC(Cl)C1 + [H], 4.300
ethynyl: C#CN1CCOC(Cl)C1, C#CN1C[CH]OC(Cl)C1 + [H], 4.300
fluoro: FN1CCOC(Cl)C1, FN1C[CH]OC(Cl)C1 + [H], 4.304
methyl: CN1CCOC(Cl)C1, CN1C[CH]OC(Cl)C1 + [H], 4.305
acetoxy: CC(=O)ON1CCOC(Cl)C1, CC(=O)ON1C[CH]OC(Cl)C1 + [H], 4.309
cyano: N#CN1CCOC(Cl)C1, N#CN1C[CH]OC(Cl)C1 + [H], 4.309
benzyl: ClC1CN(Cc2ccccc2)CCO1, ClC1CN(Cc2ccccc2)C[CH]O1 + [H], 4.318
phenyl: ClC1CN(c2ccccc2)CCO1, ClC1CN(c2ccccc2)C[CH]O1 + [H], 4.322
formyl: O=CN1CCOC(Cl)C1, O=CN1C[CH]OC(Cl)C1 + [H], 4.336
dimethylamino: CN(C)N1CCOC(Cl)C1, CN(C)N1C[CH]OC(Cl)C1 + [H], 4.453